**Computed conformers (isolated molecules, atoms numbered as in the SMILES, hydrogens last, from a machine-learned potential, ±0.004 eV)**

CN(C)[C@@H]1CC[C@H](Cc2ccccc2)CC1

conformer: shape | ΔE (eV)
1: C1-N2-C4-C5 177°; C6-C7-C8-C9 176°; C7-C8-C9-C10 104°; N2 on C4 axial; C8 on C7 equatorial | 0.000
2: C1-N2-C4-C5 178°; C6-C7-C8-C9 -63°; C7-C8-C9-C10 -91°; N2 on C4 axial; C8 on C7 equatorial | 0.038
3: C1-N2-C4-C5 -161°; C6-C7-C8-C9 -53°; C7-C8-C9-C10 90°; N2 on C4 equatorial; C8 on C7 axial | 0.190
4: C1-N2-C4-C5 -74°; C6-C7-C8-C9 174°; C7-C8-C9-C10 101°; N2 on C4 axial; C8 on C7 equatorial | 0.208
5: C1-N2-C4-C5 178°; C6-C7-C8-C9 59°; C7-C8-C9-C10 -105° | 0.242

CN(C)[C@@H]1CC[C@@H](Cc2ccccc2)CC1

1: C1-N2-C4-C5 54°; C6-C7-C8-C9 -64°; C7-C8-C9-C10 -73°; N2 on C4 equatorial; C8 on C7 equatorial | 0.000
2: C1-N2-C4-C5 -60°; C6-C7-C8-C9 -175°; C7-C8-C9-C10 -106°; N2 on C4 equatorial; C8 on C7 equatorial | 0.000
3: C1-N2-C4-C5 -164°; C6-C7-C8-C9 -176°; C7-C8-C9-C10 -104°; N2 on C4 equatorial; C8 on C7 equatorial | 0.000
4: C1-N2-C4-C5 -161°; C6-C7-C8-C9 69°; C7-C8-C9-C10 175°; N2 on C4 equatorial; C8 on C7 equatorial | 0.231
5: C1-N2-C4-C5 -70°; C6-C7-C8-C9 -66°; C7-C8-C9-C10 -70° | 0.242